## Enthalpies of isomers of C6H8FNO, computed (gas phase, 298.15 K, ±0.19 kcal/mol)

isomer,enthalpy above the lowest of these (kcal/mol)
NC(=O)/C=C(\F)C1CC1,1.5
NC(=O)/C=C(/F)C1CC1,0.0